Deprotonation enthalpies, calculated (gas phase, 298.15 K, from a machine-learned potential, ±2 kJ/mol):

c1ccc(-c2cnc[nH]2)cc1:

ion formed,atom,deprotonation enthalpy (kJ/mol)
c1ccc(-c2cnc[n-]2)cc1,N,1425

c1ccc(Cc2cnc[nH]2)cc1:

ion formed,atom,deprotonation enthalpy (kJ/mol)
c1ccc(Cc2cnc[n-]2)cc1,N,1448

c1coc(-c2cnc[nH]2)c1:

ion formed,atom,deprotonation enthalpy (kJ/mol)
c1coc(-c2cnc[n-]2)c1,N,1429

c1csc(-c2cnc[nH]2)c1:

ion formed,atom,deprotonation enthalpy (kJ/mol)
c1csc(-c2cnc[n-]2)c1,N,1419

c1ncc(C2CCC2)[nH]1:

ion formed,atom,deprotonation enthalpy (kJ/mol)
c1ncc(C2CCC2)[n-]1,N,1453

c1ncc(C2CO2)[nH]1:

ion formed,atom,deprotonation enthalpy (kJ/mol)
c1ncc(C2CO2)[n-]1,N,1438

C#Cc1ccc(-c2ccccc2)[nH]1:

ion formed,atom,deprotonation enthalpy (kJ/mol)
C#Cc1ccc(-c2ccccc2)[n-]1,N,1431
[C-]#Cc1ccc(-c2ccccc2)[nH]1,C,1537

C#Cc1ccc(Br)[nH]1:

ion formed,atom,deprotonation enthalpy (kJ/mol)
C#Cc1ccc(Br)[n-]1,N,1417
[C-]#Cc1ccc(Br)[nH]1,C,1535

C#Cc1ccc(C#C)[nH]1:

ion formed,atom,deprotonation enthalpy (kJ/mol)
C#Cc1ccc(C#C)[n-]1,N,1434
[C-]#Cc1ccc(C#C)[nH]1,C,1532

C#Cc1ccc(C#N)[nH]1:

ion formed,atom,deprotonation enthalpy (kJ/mol)
C#Cc1ccc(C#N)[n-]1,N,1388
[C-]#Cc1ccc(C#N)[nH]1,C,1503

C#Cc1ccc(C(N)=O)[nH]1:

ion formed,atom,deprotonation enthalpy (kJ/mol)
C#Cc1ccc(C(N)=O)[n-]1,N,1412
C#Cc1ccc(C([NH-])=O)[nH]1,N,1465
[C-]#Cc1ccc(C(N)=O)[nH]1,C,1528

C#Cc1ccc(C2CC2)[nH]1:

ion formed,atom,deprotonation enthalpy (kJ/mol)
C#Cc1ccc(C2CC2)[n-]1,N,1456
[C-]#Cc1ccc(C2CC2)[nH]1,C,1555